## Bond lengths and angles of C=C[C@@H]1SCCC[C@@H]1S(=O)(=O)NC (calculated, isolated molecules, atoms numbered as in the SMILES, hydrogens last)

| bond | length (Å) |
| --- | --- |
| C1=C2 | 1.333 |
| C2-C3 | 1.498 |
| C3-S4 | 1.824 |
| S4-C5 | 1.808 |
| C5-C6 | 1.520 |
| C6-C7 | 1.526 |
| C7-C8 | 1.525 |
| C8-S9 | 1.791 |
| S9=O10 | 1.431 |
| S9=O11 | 1.431 |
| S9-N12 | 1.637 |
| N12-C13 | 1.462 |
| C8-C3 | 1.534 |

| angle | value (degrees) |
| --- | --- |
| C1-C2-C3 | 123.0 |
| C2-C3-S4 | 110.9 |
| C2-C3-C8 | 115.4 |
| S4-C3-C8 | 108.8 |
| C3-S4-C5 | 99.4 |
| S4-C5-C6 | 112.6 |
| C5-C6-C7 | 112.2 |
| C6-C7-C8 | 111.7 |
| C7-C8-S9 | 111.2 |
| C7-C8-C3 | 114.9 |
| S9-C8-C3 | 111.5 |
| C8-S9-O10 | 106.8 |
| C8-S9-O11 | 107.1 |
| C8-S9-N12 | 104.8 |